**Electron affinities of radicals (computed, gas phase, 298.15 K, machine-learned potential, ±1.8 kJ/mol)**

{"radical": "CCC1=N[N]N=N1", "anion": "CCc1nn[n-]n1", "electron_affinity_kj_per_mol": 374.7}